Geometry (calculated, gas phase, Å, at the energy minimum)

CS[C@H]1C[C@H](N)C(=O)O1, C5H9NO2S:

Rotational constants (GHz): 2.668, 0.953, 0.790

18
CS[C@H]1C[C@H](N)C(=O)O1
H -0.645 0.328 1.851
N -1.535 0.217 -2.515
H 3.170 0.148 2.483
H -1.248 -0.394 -3.270
H 1.561 -0.081 3.191
C 2.148 -0.160 2.278
H 0.409 0.473 -1.849
C -0.156 0.288 0.881
C -0.341 -1.221 -0.837
S 1.509 0.960 1.021
O -0.360 -2.280 -1.391
H -1.985 0.939 -0.048
C -0.912 1.001 -0.236
H -2.424 -0.141 -2.186
O -0.137 -1.100 0.503
H 2.141 -1.182 1.912
H -0.636 2.046 -0.335
C -0.558 0.159 -1.452

CC(=O)CCC(=O)Cc1ccc(N)cc1, C12H15NO2:

Rotational constants (GHz): 1.595, 0.248, 0.241

30
CC(=O)CCC(=O)Cc1ccc(N)cc1
C 3.765 3.382 0.824
C -2.412 -0.532 -0.420
C -0.900 0.367 1.379
H -2.832 0.462 -0.516
N -2.783 -3.853 -1.996
H -0.938 -4.074 -0.096
C -1.356 -3.080 -0.191
H 1.773 2.689 -0.915
H 1.482 -0.109 0.306
C -0.065 1.343 0.576
H -0.260 -0.024 2.173
H 2.968 1.417 -1.077
H -3.654 -1.345 -1.967
H 3.202 4.288 0.599
C -2.879 -1.549 -1.239
C 2.176 1.800 -0.429
H 0.695 0.415 -1.169
C -1.413 -0.765 0.527
C 2.810 2.221 0.881
H -0.123 -2.263 1.353
H 4.270 3.496 1.778
C -2.356 -2.840 -1.133
H 4.492 3.244 0.024
H -2.659 -4.783 -1.632
H -1.714 0.927 1.835
C 1.093 0.765 -0.214
O -0.319 2.527 0.546
C -0.895 -2.053 0.624
O 2.549 1.652 1.919
H -3.716 -3.725 -2.350

NC(=O)CC(=O)c1ccncc1, C8H8N2O2:

Rotational constants (GHz): 1.872, 0.612, 0.497

20
NC(=O)CC(=O)c1ccncc1
H 1.975 -0.942 0.211
N 1.277 1.049 2.755
H 1.402 1.998 3.057
C -0.089 -0.777 0.876
C -1.933 -0.753 -0.795
H 1.642 -1.424 1.894
C 1.407 -0.712 1.105
O 2.523 1.407 0.894
C -0.444 0.583 -2.632
H -2.551 -1.274 -0.079
C -0.619 -0.422 -0.472
O -0.837 -1.069 1.788
N -1.695 0.256 -2.961
H 0.118 1.127 -3.380
H 0.559 0.489 3.180
H 1.161 0.569 -1.206
H -3.426 -0.658 -2.335
C 0.145 0.262 -1.413
C -2.415 -0.403 -2.047
C 1.801 0.691 1.557

CC[C@]1(OC[C@](C)(CBr)c2onnc2Br)CCC[C@H]([N+](=O)[O-])C1, C14H21Br2N3O4:

Rotational constants (GHz): 0.216, 0.129, 0.101

44
CC[C@]1(OC[C@](C)(CBr)c2onnc2Br)CCC[C@H]([N+](=O)[O-])C1
O 0.353 -0.037 -0.035
C -0.066 -0.911 3.561
H 3.173 2.696 -0.044
Br 3.400 -0.054 3.045
C -1.781 -0.165 -2.788
C 0.077 0.236 1.320
C -2.146 0.390 -1.428
C 1.136 2.222 -0.579
H 0.843 0.883 1.760
O -4.092 0.929 -0.286
C -0.338 -0.661 -2.745
H -0.104 -1.871 4.069
H -0.897 0.714 1.453
H -0.946 -2.190 0.461
H 2.740 1.010 0.232
H 1.632 0.042 -2.226
C -1.086 -1.984 1.518
H -1.127 -2.933 2.050
C 2.669 -1.494 2.133
H -0.256 -1.502 -2.055
H -2.462 -0.971 -3.063
C 1.377 -1.790 1.816
H -2.032 -1.465 1.661
H -2.127 -0.383 -0.665
C 0.053 -1.113 2.047
H -0.049 -1.026 -3.730
O -4.059 1.319 -2.419
C -1.225 1.535 -1.030
H -1.294 2.325 -1.780
H -1.541 1.960 -0.077
H 0.753 -0.319 3.956
N 2.762 -3.352 1.055
C 0.622 0.441 -2.305
C 0.229 1.053 -0.963
H 3.045 1.587 -1.401
N 3.468 -2.489 1.636
Br -1.685 0.029 4.086
O 1.402 -2.945 1.146
H 1.011 2.999 -1.336
H 0.771 2.654 0.357
H 0.638 1.240 -3.051
H -1.891 0.623 -3.534
C 2.607 1.855 -0.442
N -3.555 0.912 -1.385

CC[C@]1(OC[C@@](C)(CBr)c2onnc2Br)CCC[C@@H]([N+](=O)[O-])C1, C14H21Br2N3O4:

Rotational constants (GHz): 0.296, 0.096, 0.087

44
CC[C@]1(OC[C@@](C)(CBr)c2onnc2Br)CCC[C@@H]([N+](=O)[O-])C1
H 1.541 0.134 2.643
H -0.115 2.545 0.906
C -0.942 0.168 -0.264
H -2.055 0.645 1.522
H 1.364 -2.024 1.386
H -4.449 -1.221 -1.513
H -2.358 -1.772 -2.780
H 2.691 1.374 2.128
N 5.791 0.385 -0.867
C 2.519 0.300 2.198
C -3.424 -0.140 0.043
H 3.120 -2.270 1.597
C 3.909 -0.089 0.193
C -0.985 1.588 -0.835
H -0.743 -1.847 -0.934
N -4.473 -0.411 1.085
H -0.233 -0.669 -2.134
C -0.992 -0.881 -1.379
H -1.860 2.732 0.796
H -3.329 -2.183 -0.549
C 1.465 0.276 -0.077
C -2.364 -0.965 -2.048
H -1.886 -1.077 1.189
H -0.817 3.664 -0.264
N 6.127 -0.272 0.147
O -5.279 0.477 1.318
O 0.233 -0.017 0.542
C -2.069 -0.104 0.731
H -3.699 0.834 -0.355
Br 3.640 1.461 -2.304
C 2.559 -0.332 0.798
C 4.426 0.535 -0.901
O -4.445 -1.498 1.641
H -0.147 1.698 -1.528
C -3.471 -1.214 -1.029
H 3.285 -0.131 2.839
H 1.623 1.356 -0.150
H 1.517 -0.148 -1.081
H -2.571 -0.047 -2.602
Br 2.426 -2.809 -0.712
C -0.942 2.693 0.212
C 2.347 -1.837 0.971
O 4.947 -0.601 0.869
H -1.882 1.696 -1.446